**Calculated conformers (gas phase, atoms numbered as in the SMILES, hydrogens last, from a machine-learned potential, ±0.4 kJ/mol)**

CC(C)[C@H](O)C(=O)OCN

conformer: shape | ΔE (kJ/mol)
1: C1-C2-C4-O5 -60°; C2-C4-O5-H19 -120°; C2-C4-C6-O7 119°; C4-C6-O8-C9 179°; C6-O8-C9-N10 178°; hydrogen bond O5-H···O7 2.03 Å | 0.00
2: C1-C2-C4-O5 63°; C2-C4-O5-H19 -119°; C2-C4-C6-O7 -61°; C4-C6-O8-C9 -178°; C6-O8-C9-N10 72° | 3.75
3: C1-C2-C4-O5 -161°; C2-C4-O5-H19 -120°; C2-C4-C6-O7 114°; C4-C6-O8-C9 179°; C6-O8-C9-N10 180°; hydrogen bond O5-H···O7 2.02 Å | 4.58
4: C1-C2-C4-O5 -162°; C2-C4-O5-H19 -117°; C2-C4-C6-O7 111°; C4-C6-O8-C9 180°; C6-O8-C9-N10 173°; hydrogen bond O5-H···O7 2.03 Å | 4.82
5: C1-C2-C4-O5 63°; C2-C4-O5-H19 -106°; C2-C4-C6-O7 -65°; C4-C6-O8-C9 -177°; C6-O8-C9-N10 178° | 10.74

CC(=O)[C@H]1[C@H](OC[C@H]2CCOCO2)SCC[C@H]1S(C)(=O)=O

1: C1-C2-C4-C5 5°; C4-C5-O6-C7 162°; C5-O6-C7-C8 -175°; O6-C7-C8-C9 -54°; C16-C17-S18-C19 -124°; C2 on C4 equatorial; O6 on C5 equatorial; S18 on C17 axial; C7 on C8 equatorial | 0.00
2: C1-C2-C4-C5 6°; C4-C5-O6-C7 158°; C5-O6-C7-C8 168°; O6-C7-C8-C9 58°; C16-C17-S18-C19 -122°; C2 on C4 equatorial; O6 on C5 equatorial; S18 on C17 axial; C7 on C8 equatorial | 2.84
3: C1-C2-C4-C5 -73°; C4-C5-O6-C7 164°; C5-O6-C7-C8 179°; O6-C7-C8-C9 -53°; C16-C17-S18-C19 179°; C2 on C4 axial; O6 on C5 axial; S18 on C17 equatorial; C7 on C8 equatorial | 4.48
4: C1-C2-C4-C5 48°; C4-C5-O6-C7 155°; C5-O6-C7-C8 -75°; O6-C7-C8-C9 175°; C16-C17-S18-C19 -116°; C2 on C4 equatorial; O6 on C5 equatorial; S18 on C17 axial; C7 on C8 equatorial | 5.06

CC(=O)[C@H]1[C@@H](OC[C@H]2CCOCO2)SCC[C@H]1S(C)(=O)=O

1: C1-C2-C4-C5 2°; C4-C5-O6-C7 -171°; C5-O6-C7-C8 165°; O6-C7-C8-C9 170°; C16-C17-S18-C19 -88°; C2 on C4 equatorial; O6 on C5 axial; S18 on C17 axial; C7 on C8 equatorial | 0.00
2: C1-C2-C4-C5 26°; C4-C5-O6-C7 -166°; C5-O6-C7-C8 -175°; O6-C7-C8-C9 70°; C16-C17-S18-C19 164°; C2 on C4 equatorial; O6 on C5 axial; S18 on C17 axial; C7 on C8 equatorial | 7.79
3: C1-C2-C4-C5 1°; C4-C5-O6-C7 -168°; C5-O6-C7-C8 -163°; O6-C7-C8-C9 -50°; C16-C17-S18-C19 -91° | 18.42
4: C1-C2-C4-C5 3°; C4-C5-O6-C7 -169°; C5-O6-C7-C8 168°; O6-C7-C8-C9 61°; C16-C17-S18-C19 -91° | 21.19

CC(=O)[C@H]1[C@@H](OC[C@H]2CCOCO2)SCC[C@@H]1S(C)(=O)=O

1: C1-C2-C4-C5 88°; C4-C5-O6-C7 -155°; C5-O6-C7-C8 91°; O6-C7-C8-C9 65°; C16-C17-S18-C19 130°; C2 on C4 equatorial; O6 on C5 axial; S18 on C17 equatorial; C7 on C8 equatorial | 0.00
2: C1-C2-C4-C5 82°; C4-C5-O6-C7 -169°; C5-O6-C7-C8 157°; O6-C7-C8-C9 168°; C16-C17-S18-C19 127°; C2 on C4 equatorial; O6 on C5 axial; S18 on C17 equatorial; C7 on C8 equatorial | 2.12
3: C1-C2-C4-C5 -63°; C4-C5-O6-C7 -167°; C5-O6-C7-C8 168°; O6-C7-C8-C9 170°; C16-C17-S18-C19 -76°; C2 on C4 equatorial; O6 on C5 axial; S18 on C17 equatorial; C7 on C8 equatorial | 3.83
4: C1-C2-C4-C5 90°; C4-C5-O6-C7 -112°; C5-O6-C7-C8 -78°; O6-C7-C8-C9 -48°; C16-C17-S18-C19 130°; C2 on C4 equatorial; O6 on C5 axial; S18 on C17 equatorial; C7 on C8 equatorial | 5.62
5: C1-C2-C4-C5 89°; C4-C5-O6-C7 -153°; C5-O6-C7-C8 -81°; O6-C7-C8-C9 -176°; C16-C17-S18-C19 130°; C2 on C4 equatorial; O6 on C5 axial; S18 on C17 equatorial; C7 on C8 equatorial | 7.86

CC(=O)[C@H]1[C@@H](OC[C@@H]2CCOCO2)SCC[C@H]1S(C)(=O)=O

1: C1-C2-C4-C5 2°; C4-C5-O6-C7 -170°; C5-O6-C7-C8 -176°; O6-C7-C8-C9 -61°; C16-C17-S18-C19 -88°; C2 on C4 equatorial; O6 on C5 axial; S18 on C17 axial; C7 on C8 equatorial | 0.00
2: C1-C2-C4-C5 -177°; C4-C5-O6-C7 -162°; C5-O6-C7-C8 179°; O6-C7-C8-C9 -63°; C16-C17-S18-C19 -82°; C2 on C4 equatorial; O6 on C5 axial; S18 on C17 axial; C7 on C8 equatorial | 9.41
3: C1-C2-C4-C5 -177°; C4-C5-O6-C7 -167°; C5-O6-C7-C8 -155°; O6-C7-C8-C9 -165°; C16-C17-S18-C19 -84°; C2 on C4 equatorial; O6 on C5 axial; S18 on C17 axial; C7 on C8 equatorial | 14.11
4: C1-C2-C4-C5 176°; C4-C5-O6-C7 -171°; C5-O6-C7-C8 -152°; O6-C7-C8-C9 -165°; C16-C17-S18-C19 154°; C2 on C4 equatorial; O6 on C5 axial; S18 on C17 axial; C7 on C8 equatorial | 19.23

O=C[C@H](CC1CC1)Oc1ccccc1

1: O1-C2-C3-C4 -78°; C2-C3-C4-C5 -59°; C3-C4-C5-C6 157°; C2-C3-O8-C9 -70°; C3-O8-C9-C10 2° | 0.00
2: O1-C2-C3-C4 -88°; C2-C3-C4-C5 71°; C3-C4-C5-C6 151°; C2-C3-O8-C9 -71°; C3-O8-C9-C10 -179° | 2.10
3: O1-C2-C3-C4 -80°; C2-C3-C4-C5 172°; C3-C4-C5-C6 85°; C2-C3-O8-C9 -73°; C3-O8-C9-C10 -176° | 3.05
4: O1-C2-C3-C4 -101°; C2-C3-C4-C5 65°; C3-C4-C5-C6 -90°; C2-C3-O8-C9 -71°; C3-O8-C9-C10 -179° | 3.54
5: O1-C2-C3-C4 -46°; C2-C3-C4-C5 -64°; C3-C4-C5-C6 -156°; C2-C3-O8-C9 -165°; C3-O8-C9-C10 -171° | 5.22